Geometry and vibrations, calculated (isolated molecules, Å, at the energy minimum):

CC(=O)N/C=C\[C@H]1C[C@@H]1CO, C8H13NO2

24
CC(=O)N/C=C\[C@H]1C[C@@H]1CO
H -1.363 0.828 3.730
H -1.788 1.126 2.032
C -0.893 -0.806 2.461
C 1.226 -0.387 -2.593
C -1.756 0.378 2.820
H 0.684 2.176 -1.959
C -0.210 1.596 -1.715
C 1.433 -1.527 -0.263
H 2.077 -2.350 -0.541
H -2.760 0.020 3.032
O -0.860 -1.817 3.134
H -0.730 -0.522 -1.583
H 2.045 0.510 -0.770
N -0.141 -0.645 1.325
O -0.657 1.908 -0.390
C 0.114 0.140 -1.732
C 0.706 -1.642 0.855
H -0.991 1.837 -2.439
H 0.722 -2.523 1.478
H -0.895 2.836 -0.352
H 1.770 0.316 -3.208
H -0.230 0.218 0.808
H 1.089 -1.366 -3.026
C 1.411 -0.306 -1.104

Vibrational wavenumbers, cm⁻¹: 42, 47, 76, 90, 122, 141, 161, 223, 244, 288, 332, 384, 434, 486, 532, 601, 620, 685, 709, 740, 816, 823, 907, 955, 984, 990, 1010, 1027, 1037, 1061, 1069, 1084, 1115, 1126, 1166, 1182, 1229, 1253, 1262, 1282, 1292, 1339, 1395, 1407, 1427, 1469, 1484, 1497, 1511, 1524, 1549, 1708, 1763, 3016, 3057, 3062, 3118, 3139, 3142, 3153, 3166, 3188, 3231, 3234, 3562, 3853
Zero-point energy: 128.1 kcal/mol
Entropy at 298.15 K (vibrations below 60 cm^-1 counted as 60): 459.4 J/(mol K)
Rotational constants (GHz): 1.700, 0.707, 0.520

C=C[C@H](C[C@@H](C=C)C1CC1)c1ccc(Cl)cc1, C16H19Cl

36
C=C[C@H](C[C@@H](C=C)C1CC1)c1ccc(Cl)cc1
C -2.402 -2.187 -1.130
H -0.448 -2.338 -1.863
C -1.078 -2.108 -1.007
C 0.509 -2.870 0.734
H -0.506 2.302 -2.489
H -3.078 1.470 1.815
C 0.311 2.618 -1.854
H 0.261 -4.991 1.356
H 0.917 4.205 -3.180
C -0.360 -1.730 0.255
C 1.104 3.689 -2.250
C 2.149 4.092 -1.432
C 2.406 3.444 -0.231
H -1.172 -3.924 1.705
C 0.546 1.945 -0.657
H -3.077 0.906 0.053
C -2.516 1.183 0.938
C 0.789 -3.001 2.204
H 1.087 -0.311 0.958
H -1.111 -1.530 1.026
H -0.647 1.455 1.838
H 1.318 -3.139 0.065
H 3.224 3.773 0.393
H -1.008 0.565 -1.078
H 1.193 -0.637 -0.763
H -3.052 -1.961 -0.295
C 0.488 -0.470 0.057
Cl 3.150 5.421 -1.916
C -0.338 0.788 -0.244
H -2.868 -2.480 -2.060
H 1.810 1.875 1.084
C -0.111 -3.990 1.511
C 1.603 2.376 0.147
H 0.324 -2.278 2.859
C -1.185 1.172 0.938
H 1.767 -3.334 2.516

Vibrational wavenumbers, cm⁻¹: 18, 28, 45, 53, 71, 84, 95, 111, 156, 172, 201, 232, 265, 290, 307, 355, 387, 391, 414, 420, 441, 469, 528, 542, 639, 651, 680, 723, 742, 781, 815, 831, 840, 847, 867, 887, 906, 933, 938, 949, 961, 968, 980, 996, 1017, 1022, 1034, 1047, 1054, 1073, 1098, 1118, 1119, 1121, 1136, 1153, 1197, 1198, 1201, 1224, 1226, 1254, 1269, 1291, 1305, 1317, 1322, 1326, 1346, 1356, 1379, 1422, 1438, 1460, 1463, 1474, 1487, 1518, 1530, 1620, 1644, 1687, 1690, 3018, 3029, 3047, 3069, 3125, 3131, 3138, 3140, 3142, 3143, 3146, 3178, 3180, 3210, 3211, 3225, 3231, 3234, 3238
Zero-point energy: 190.8 kcal/mol
Entropy at 298.15 K (vibrations below 60 cm^-1 counted as 60): 565.7 J/(mol K)
Rotational constants (GHz): 0.868, 0.170, 0.160

CN[C@]1(OCC(N)=O)CCC[C@@H](CO)[C@]1(C)N, C11H23N3O3

40
CN[C@]1(OCC(N)=O)CCC[C@@H](CO)[C@]1(C)N
N 0.235 -1.080 1.848
C -1.168 2.171 -0.591
H 0.804 -0.424 2.365
C -2.231 0.261 2.587
H -1.748 -0.515 3.180
H 1.909 2.382 -1.214
C 2.347 1.494 -0.760
H 1.377 -2.682 -0.351
O -2.533 1.401 3.391
H -0.409 2.821 -0.150
C -1.303 0.737 1.479
H 2.495 -1.317 -0.205
H 2.664 0.819 -1.561
N 1.410 0.888 0.175
H 1.436 -1.148 -3.289
H -2.882 1.047 0.051
H -1.245 0.390 -1.798
C -1.511 -1.489 0.258
N 2.229 -1.761 -3.244
C -0.551 -0.431 0.796
C -2.069 1.625 0.504
O 3.424 -3.156 -1.906
H 0.161 1.375 -2.113
C 2.557 -2.317 -2.059
O 0.753 -0.925 -1.276
C 0.322 0.143 -0.377
H 1.898 0.348 0.872
H -2.534 2.433 1.069
H -2.169 -1.095 -0.513
H -0.539 1.357 1.960
C -0.497 1.021 -1.319
C 1.770 -1.800 -0.865
H 0.817 -1.830 1.504
H -2.118 -1.877 1.073
H -1.743 2.772 -1.297
H -0.958 -2.320 -0.176
H 2.665 -2.111 -4.076
H 3.228 1.811 -0.207
H -3.151 -0.146 2.155
H -3.140 1.127 4.079

Vibrational wavenumbers, cm⁻¹: 38, 46, 65, 85, 103, 114, 141, 181, 185, 203, 225, 233, 241, 259, 285, 308, 310, 326, 329, 334, 360, 375, 390, 407, 416, 493, 511, 524, 540, 544, 561, 621, 635, 685, 715, 746, 767, 829, 845, 874, 898, 922, 947, 969, 980, 1005, 1028, 1043, 1053, 1066, 1084, 1095, 1100, 1112, 1122, 1140, 1156, 1164, 1172, 1203, 1232, 1248, 1262, 1268, 1283, 1299, 1316, 1332, 1341, 1369, 1369, 1378, 1390, 1403, 1407, 1421, 1451, 1463, 1486, 1491, 1492, 1494, 1499, 1505, 1508, 1518, 1538, 1538, 1600, 1645, 1774, 3006, 3008, 3013, 3015, 3033, 3041, 3057, 3061, 3067, 3085, 3085, 3090, 3098, 3103, 3129, 3134, 3144, 3520, 3579, 3600, 3625, 3744, 3860
Zero-point energy: 222.3 kcal/mol
Entropy at 298.15 K (vibrations below 60 cm^-1 counted as 60): 572.3 J/(mol K)
Rotational constants (GHz): 0.899, 0.275, 0.250

Cn1cnc(CO)c1B(O)OB(O)O, C5H10B2N2O5

24
Cn1cnc(CO)c1B(O)OB(O)O
H -1.901 -2.323 -1.496
C 0.206 -2.399 1.665
O -0.287 1.821 -3.098
H -0.497 0.875 -3.115
N 0.461 -1.081 1.805
B -0.223 2.241 -1.814
H 1.527 -1.255 3.567
H 0.086 -1.691 -2.530
C 1.180 -0.468 2.904
H 0.788 2.795 0.662
H -2.170 -0.584 -1.279
N -0.472 -2.671 0.567
C -0.099 -0.435 0.720
O 0.777 1.921 1.068
O 0.264 3.479 -1.486
H 0.560 3.963 -2.258
H 0.535 -3.122 2.393
O -0.633 1.412 -0.804
C -1.415 -1.363 -1.322
B 0.019 1.054 0.342
H 0.528 0.207 3.453
H 2.028 0.097 2.529
O -0.592 -1.017 -2.445
C -0.669 -1.455 -0.029

Vibrational wavenumbers, cm⁻¹: 48, 66, 82, 93, 100, 118, 152, 159, 176, 227, 245, 260, 315, 338, 421, 428, 488, 506, 543, 587, 626, 644, 667, 678, 721, 744, 776, 812, 844, 855, 955, 1023, 1030, 1054, 1079, 1098, 1137, 1155, 1158, 1203, 1245, 1330, 1352, 1384, 1397, 1407, 1431, 1435, 1444, 1460, 1466, 1492, 1504, 1522, 1536, 1583, 3066, 3067, 3143, 3148, 3160, 3248, 3691, 3801, 3840, 3879
Zero-point energy: 115.3 kcal/mol
Entropy at 298.15 K (vibrations below 60 cm^-1 counted as 60): 500.5 J/(mol K)
Rotational constants (GHz): 1.043, 0.532, 0.366